Conformers, calculated (gas phase, atoms numbered as in the SMILES, hydrogens last, ±0.1 kcal/mol)

C#CC[C@@H]1C(=O)OC[C@@H]1C=C:

conformer	shape	ΔE (kcal/mol)
1	C2-C3-C4-C5 -176°; C8-C9-C10-C11 132°	0.00
2	C2-C3-C4-C5 58°; C8-C9-C10-C11 124°	0.91
3	C2-C3-C4-C5 -169°; C8-C9-C10-C11 115°	2.19
4	C2-C3-C4-C5 55°; C8-C9-C10-C11 -2°	2.53
5	C2-C3-C4-C5 -79°; C8-C9-C10-C11 129°	2.59

NCC/C(=N/O)B(O)O:

conformer	shape	ΔE (kcal/mol)
1	H10-N1-C2-C3 -99°; N1-C2-C3-C4 60°; C2-C3-C4-N5 96°; C4-N5-O6-H16 -177°; C3-C4-B7-O8 -152°; hydrogen bond O8-H···O6 1.98 Å; hydrogen bond O9-H···N1 1.88 Å	0.00
2	H10-N1-C2-C3 -57°; N1-C2-C3-C4 -65°; C2-C3-C4-N5 102°; C4-N5-O6-H16 -178°; C3-C4-B7-O8 -2°; hydrogen bond O9-H···O6 1.88 Å	0.63
3	H10-N1-C2-C3 -173°; N1-C2-C3-C4 55°; C2-C3-C4-N5 104°; C4-N5-O6-H16 10°; C3-C4-B7-O8 -35°; hydrogen bond O6-H···O9 1.90 Å	9.50

NCC/C(=N\O)B(O)O:

conformer	shape	ΔE (kcal/mol)
1	H10-N1-C2-C3 -96°; N1-C2-C3-C4 58°; C2-C3-C4-N5 92°; C4-N5-O6-H16 179°; C3-C4-B7-O8 24°; hydrogen bond O8-H···N1 1.96 Å	0.00
2	H10-N1-C2-C3 -61°; N1-C2-C3-C4 -55°; C2-C3-C4-N5 -85°; C4-N5-O6-H16 -178°; C3-C4-B7-O8 10°	0.60
3	H10-N1-C2-C3 -57°; N1-C2-C3-C4 -56°; C2-C3-C4-N5 106°; C4-N5-O6-H16 180°; C3-C4-B7-O8 -4°; hydrogen bond O9-H···N5 2.28 Å	1.39
4	H10-N1-C2-C3 -174°; N1-C2-C3-C4 -180°; C2-C3-C4-N5 86°; C4-N5-O6-H16 179°; C3-C4-B7-O8 -1°; hydrogen bond O9-H···N5 2.29 Å	1.44
5	H10-N1-C2-C3 -174°; N1-C2-C3-C4 -178°; C2-C3-C4-N5 -84°; C4-N5-O6-H16 -178°; C3-C4-B7-O8 0°; hydrogen bond O9-H···N5 2.29 Å	1.48